Conformers (computed, gas phase, atoms numbered as in the SMILES, hydrogens last, ±0.004 eV):

**C=C[C@H](CCl)S/C=C\C(=O)O**

conformer: shape, relative energy (eV)
1: C1-C2-C3-C4 -126°; C2-C3-C4-Cl5 64°; C2-C3-S6-C7 -63°; C3-S6-C7-C8 -178°; C7-C8-C9-O10 -1°, 0.000
2: C1-C2-C3-C4 -122°; C2-C3-C4-Cl5 174°; C2-C3-S6-C7 -62°; C3-S6-C7-C8 -180°; C7-C8-C9-O10 -1°, 0.031
3: C1-C2-C3-C4 -127°; C2-C3-C4-Cl5 61°; C2-C3-S6-C7 59°; C3-S6-C7-C8 178°; C7-C8-C9-O10 1°, 0.071
4: C1-C2-C3-C4 12°; C2-C3-C4-Cl5 172°; C2-C3-S6-C7 -144°; C3-S6-C7-C8 -177°; C7-C8-C9-O10 -2°, 0.071
5: C1-C2-C3-C4 -118°; C2-C3-C4-Cl5 -58°; C2-C3-S6-C7 -166°; C3-S6-C7-C8 -177°; C7-C8-C9-O10 -2°, 0.107

**C=C[C@H](CCl)S/C=C/C(C)C**

1: C1-C2-C3-C4 -131°; C2-C3-C4-Cl5 63°; C2-C3-S6-C7 -65°; C3-S6-C7-C8 -137°; C7-C8-C9-C10 -123°, 0.000
2: C1-C2-C3-C4 -128°; C2-C3-C4-Cl5 67°; C2-C3-S6-C7 -174°; C3-S6-C7-C8 -138°; C7-C8-C9-C10 114°, 0.002
3: C1-C2-C3-C4 7°; C2-C3-C4-Cl5 71°; C2-C3-S6-C7 -162°; C3-S6-C7-C8 -134°; C7-C8-C9-C10 116°, 0.005
4: C1-C2-C3-C4 -131°; C2-C3-C4-Cl5 64°; C2-C3-S6-C7 -64°; C3-S6-C7-C8 -138°; C7-C8-C9-C10 -1°, 0.009
5: C1-C2-C3-C4 -133°; C2-C3-C4-Cl5 64°; C2-C3-S6-C7 -70°; C3-S6-C7-C8 125°; C7-C8-C9-C10 -119°, 0.015

**C=C[C@H](CCl)S/C=C\C(C)C**

1: C1-C2-C3-C4 11°; C2-C3-C4-Cl5 66°; C2-C3-S6-C7 63°; C3-S6-C7-C8 146°; C7-C8-C9-C10 104°, 0.000
2: C1-C2-C3-C4 -128°; C2-C3-C4-Cl5 65°; C2-C3-S6-C7 -64°; C3-S6-C7-C8 -153°; C7-C8-C9-C10 -102°, 0.008
3: C1-C2-C3-C4 -126°; C2-C3-C4-Cl5 67°; C2-C3-S6-C7 -171°; C3-S6-C7-C8 -148°; C7-C8-C9-C10 -100°, 0.009
4: C1-C2-C3-C4 12°; C2-C3-C4-Cl5 172°; C2-C3-S6-C7 65°; C3-S6-C7-C8 132°; C7-C8-C9-C10 -136°, 0.028
5: C1-C2-C3-C4 -122°; C2-C3-C4-Cl5 -62°; C2-C3-S6-C7 -69°; C3-S6-C7-C8 -151°; C7-C8-C9-C10 -101°, 0.035

**C=C[C@H](CCl)S/C=C/C(F)(F)F**

1: C1-C2-C3-C4 9°; C2-C3-C4-Cl5 67°; C2-C3-S6-C7 59°; C3-S6-C7-C8 159°; C7-C8-C9-F10 -117°, 0.000
2: C1-C2-C3-C4 -128°; C2-C3-C4-Cl5 67°; C2-C3-S6-C7 -61°; C3-S6-C7-C8 -165°; C7-C8-C9-F10 -3°, 0.005
3: C1-C2-C3-C4 -125°; C2-C3-C4-Cl5 -62°; C2-C3-S6-C7 -68°; C3-S6-C7-C8 -160°; C7-C8-C9-F10 -2°, 0.019
4: C1-C2-C3-C4 9°; C2-C3-C4-Cl5 69°; C2-C3-S6-C7 -161°; C3-S6-C7-C8 -162°; C7-C8-C9-F10 -123°, 0.034
5: C1-C2-C3-C4 11°; C2-C3-C4-Cl5 170°; C2-C3-S6-C7 60°; C3-S6-C7-C8 158°; C7-C8-C9-F10 4°, 0.035

**C=C[C@H](CCl)S/C=C\C(F)(F)F**

1: C1-C2-C3-C4 -124°; C2-C3-C4-Cl5 66°; C2-C3-S6-C7 -60°; C3-S6-C7-C8 -176°; C7-C8-C9-F10 119°, 0.000
2: C1-C2-C3-C4 -123°; C2-C3-C4-Cl5 67°; C2-C3-S6-C7 -167°; C3-S6-C7-C8 -172°; C7-C8-C9-F10 -130°, 0.028
3: C1-C2-C3-C4 9°; C2-C3-C4-Cl5 67°; C2-C3-S6-C7 57°; C3-S6-C7-C8 171°; C7-C8-C9-F10 -51°, 0.030
4: C1-C2-C3-C4 -121°; C2-C3-C4-Cl5 -62°; C2-C3-S6-C7 -67°; C3-S6-C7-C8 -177°; C7-C8-C9-F10 172°, 0.052

**C=C[C@H](CCl)S/C=C/C(F)F**

1: C1-C2-C3-C4 10°; C2-C3-C4-Cl5 67°; C2-C3-S6-C7 61°; C3-S6-C7-C8 155°; C7-C8-C9-F10 9°, 0.000
2: C1-C2-C3-C4 -123°; C2-C3-C4-Cl5 -61°; C2-C3-S6-C7 -66°; C3-S6-C7-C8 -158°; C7-C8-C9-F10 -123°, 0.005
3: C1-C2-C3-C4 -128°; C2-C3-C4-Cl5 65°; C2-C3-S6-C7 -62°; C3-S6-C7-C8 -159°; C7-C8-C9-F10 3°, 0.010
4: C1-C2-C3-C4 -126°; C2-C3-C4-Cl5 67°; C2-C3-S6-C7 -172°; C3-S6-C7-C8 -157°; C7-C8-C9-F10 -9°, 0.022
5: C1-C2-C3-C4 -128°; C2-C3-C4-Cl5 65°; C2-C3-S6-C7 -65°; C3-S6-C7-C8 155°; C7-C8-C9-F10 -123°, 0.025